**Computed effects of one substituent (isolated molecules, 298.15 K, ±0.02 eV)**

**Bond dissociation enthalpy**

substituent	molecule	product	bond dissociation enthalpy (eV)
trimethylsilyl	CCC(=O)C(=O)[Si](C)(C)C	CC[C]=O + C[Si](C)(C)[C]=O	2.858
propynyl	CC#CC(=O)C(=O)CC	CC#C[C]=O + CC[C]=O	3.098
methylthio	CCC(=O)C(=O)SC	CC[C]=O + CS[C]=O	3.141
H	CCC(=O)C=O	CC[C]=O + [CH]=O	3.148
4-(trifluoromethyl)phenyl	CCC(=O)C(=O)c1ccc(C(F)(F)F)cc1	CC[C]=O + O=[C]c1ccc(C(F)(F)F)cc1	3.161
dimethylamino	CCC(=O)C(=O)N(C)C	CC[C]=O + CN(C)[C]=O	3.247
fluoro	CCC(=O)C(=O)F	CC[C]=O + O=[C]F	3.515

substituent	molecule	product	bond dissociation enthalpy (eV)
bromo	CC(=O)C(C)CCBr	C[CH]C(C)=O + [CH2]CBr	3.415
mercapto	CC(=O)C(C)CCS	C[CH]C(C)=O + [CH2]CS	3.446
methyl	CCCC(C)C(C)=O	[CH2]CC + C[CH]C(C)=O	3.449
ethyl	CCCCC(C)C(C)=O	[CH2]CCC + C[CH]C(C)=O	3.449
cyclopropyl	CC(=O)C(C)CCC1CC1	C[CH]C(C)=O + [CH2]CC1CC1	3.460
benzyl	CC(=O)C(C)CCCc1ccccc1	C[CH]C(C)=O + [CH2]CCc1ccccc1	3.478
vinyl	C=CCCC(C)C(C)=O	[CH2]CC=C + C[CH]C(C)=O	3.489
methylthio	CSCCC(C)C(C)=O	[CH2]CSC + C[CH]C(C)=O	3.501
acetyl	CC(=O)CCC(C)C(C)=O	[CH2]CC(C)=O + C[CH]C(C)=O	3.510
fluoro	CC(=O)C(C)CCF	C[CH]C(C)=O + [CH2]CF	3.525
amino	CC(=O)C(C)CCN	C[CH]C(C)=O + [CH2]CN	3.539
cyano	CC(=O)C(C)CCC#N	C[CH]C(C)=O + [CH2]CC#N	3.568

**Imine formation with methylamine with CN**

substituent	molecule	product	reaction enthalpy (eV)
nitro	CP(C)(=O)CC(=O)C[N+](=O)[O-]	CN=C(C[N+](=O)[O-])CP(C)(C)=O + O	-0.116
trifluoromethyl	CP(C)(=O)CC(=O)CC(F)(F)F	CN=C(CC(F)(F)F)CP(C)(C)=O + O	-0.101
acetamido	CC(=O)NCC(=O)CP(C)(C)=O	CN=C(CNC(C)=O)CP(C)(C)=O + O	-0.047
aminomethyl	CP(C)(=O)CC(=O)CCN	CN=C(CCN)CP(C)(C)=O + O	-0.037
H	CC(=O)CP(C)(C)=O	CN=C(C)CP(C)(C)=O + O	-0.016
methoxy	COCC(=O)CP(C)(C)=O	CN=C(COC)CP(C)(C)=O + O	0.001
benzyl	CP(C)(=O)CC(=O)CCc1ccccc1	CN=C(CCc1ccccc1)CP(C)(C)=O + O	0.050
hydroxymethyl	CP(C)(=O)CC(=O)CCO	CN=C(CCO)CP(C)(C)=O + O	0.073